**Isomers, computed (isolated molecules, 298.15 K)**

C12H21N3O2S (±0.3 kcal/mol):

isomer	enthalpy above the lowest of these (kcal/mol)
CO[C@@]1(CO)CS[C@H](C#N)[C@@H]2[C@@H]1NCNC2(C)C	2.3
CO[C@@]1(CO)CS[C@@H](C#N)[C@H]2[C@@H]1NCNC2(C)C	0.8
CO[C@@]1(CO)CS[C@@H](C#N)[C@H]2[C@H]1NCNC2(C)C	0.0
CO[C@@]1(CO)CS[C@@H](C#N)[C@@H]2[C@H]1NCNC2(C)C	7.9

C10H10O2S (±0.6 kcal/mol):

isomer	enthalpy above the lowest of these (kcal/mol)
CC#Cc1ccc(S(C)(=O)=O)cc1	44.2
C=Cc1cc(SC)cc(C(=O)O)c1	0.0
C#CCc1ccc(S(C)(=O)=O)cc1	50.5

C10H9F2NO (±0.2 kcal/mol):

isomer	enthalpy above the lowest of these (kcal/mol)
O=C[C@@H](/C=C/c1ccncc1)C(F)F	0.0
O=C[C@@H](/C=C\c1ccncc1)C(F)F	1.3